## Conformers (calculated, gas phase, atoms numbered as in the SMILES, hydrogens last, machine-learned potential, ±0.1 kcal/mol)

### [N-]=[N+]=N/C=C/C=O

conformer: shape | energy above the lowest (kcal/mol)
1: N2-N3-C4-C5 180°; C4-C5-C6-O7 180° | 0.00
2: N2-N3-C4-C5 -180°; C4-C5-C6-O7 0° | 1.04

### [N-]=[N+]=N/C=C\C=O

1: N2-N3-C4-C5 180°; C4-C5-C6-O7 180° | 0.00
2: N2-N3-C4-C5 -180°; C4-C5-C6-O7 0° | 3.23